Computed conformers of Brc1cccn1/C=C\c1cccnc1 (isolated molecules, atoms numbered as in the SMILES, hydrogens last, ±0.1 kcal/mol):

conformer: shape | energy above the lowest (kcal/mol)
1: C5-N6-C7-C8 -49°; C7-C8-C9-C10 -31° | 0.00
2: C5-N6-C7-C8 111°; C7-C8-C9-C10 -25° | 0.32
3: C5-N6-C7-C8 -114°; C7-C8-C9-C10 -151° | 1.24